## Bonds broken and formed, computed (gas phase, 298.15 K, bond dissociation enthalpies in kcal/mol, machine-learned potential, ±0.5 kcal/mol)

C=CC(C)CN + hydrogen peroxide, OO -> C=CC(C)O + NCO; broken C-C in C=CC(C)CN 67.2, O-O in hydrogen peroxide, OO 50.1; formed C-O in C=CC(C)O 80.9, C-O in NCO 92.4; ΔH 117.3 - 173.3 = -56.0 kcal/mol